Conformers (computed, isolated molecules, atoms numbered as in the SMILES, hydrogens last, machine-learned potential, ±0.004 eV)

O[C@H]1CCNCS1:

conformer	shape	relative energy (eV)
1	H8-O1-C2-C3 -169°; O1 on C2 axial	0.000
2	H8-O1-C2-C3 56°; O1 on C2 axial	0.035
3	H8-O1-C2-C3 -61°; O1 on C2 equatorial	0.092
4	H8-O1-C2-C3 -70°; hydrogen bond O1-H···N5 2.20 Å	0.129
5	H8-O1-C2-C3 53°; O1 on C2 axial	0.148

N#CC/C(O)=C/C(=O)Cc1ccncc1:

conformer	shape	relative energy (eV)
1	C2-C3-C4-O5 179°; C3-C4-O5-H18 180°; C4-C6-C7-O8 0°; C6-C7-C9-C10 -76°; C7-C9-C10-C11 -69°; hydrogen bond O5-H···O8 1.65 Å	0.000
2	C2-C3-C4-O5 -180°; C3-C4-O5-H18 -180°; C4-C6-C7-O8 0°; C6-C7-C9-C10 74°; C7-C9-C10-C11 75°; hydrogen bond O5-H···O8 1.66 Å	0.000
3	C2-C3-C4-O5 -180°; C3-C4-O5-H18 180°; C4-C6-C7-O8 0°; C6-C7-C9-C10 -165°; C7-C9-C10-C11 -72°; hydrogen bond O5-H···O8 1.65 Å	0.037
4	C2-C3-C4-O5 178°; C3-C4-O5-H18 179°; C4-C6-C7-O8 -1°; C6-C7-C9-C10 -134°; C7-C9-C10-C11 106°; hydrogen bond O5-H···O8 1.64 Å	0.040